Isomers, computed (gas phase, 298.15 K)

C19H30N3OP (±1 kcal/mol):

{"isomer": "CN[C@H](CO)c1cc(C#CP(C)C)cnc1C[C@@H]1CCCCCN1", "delta_h_relative_to_the_lowest_isomer_listed_kcal_per_mol": 52.1}
{"isomer": "CN(C(=O)[C@H]1CC[C@@H]2C[C@H](P(C)C)NC[C@@H]21)c1ccccc1CN", "delta_h_relative_to_the_lowest_isomer_listed_kcal_per_mol": 0.0}

C16H24N4O2S (±0.3 kcal/mol):

{"isomer": "CCc1cnn(C(=O)N[C@H]2SCO[C@]34NCCC[C@@H]3CC[C@@H]24)c1", "delta_h_relative_to_the_lowest_isomer_listed_kcal_per_mol": 17.0}
{"isomer": "CCc1cnn(C(=O)N[C@H]2SCO[C@]34NCCC[C@H]3CC[C@H]24)c1", "delta_h_relative_to_the_lowest_isomer_listed_kcal_per_mol": 1.7}
{"isomer": "CCc1cnn(C(=O)N[C@H]2SCO[C@]34NCCC[C@H]3CC[C@@H]24)c1", "delta_h_relative_to_the_lowest_isomer_listed_kcal_per_mol": 0.0}
{"isomer": "CCc1cnn(C(=O)N[C@H]2SCO[C@]34NCCC[C@@H]3CC[C@H]24)c1", "delta_h_relative_to_the_lowest_isomer_listed_kcal_per_mol": 2.8}